Bond dissociation enthalpies, calculated (gas phase, 298.15 K, some bonds left out, machine-learned potential, ±1.9 kJ/mol):

CCC(O)CC(N)=O

bond,radicals formed,bond dissociation enthalpy (kJ/mol)
C-C,[CH3] + [CH2]C(O)CC(N)=O,380
C-C,[CH2]C + NC(=O)C[CH]O,358
C-O,CC[CH]CC(N)=O + [OH],417
C-C,CC[CH]O + [CH2]C(N)=O,364
C-C,[CH2]C(O)CC + N[C]=O,381
C-N,CCC(O)C[C]=O + [NH2],420
C-H,[CH2]CC(O)CC(N)=O + [H],424
C-H,C[CH]C(O)CC(N)=O + [H],421
C-H,CC[C](O)CC(N)=O + [H],391
O-H,CCC([O])CC(N)=O + [H],452
C-H,CCC(O)[CH]C(N)=O + [H],404
N-H,CCC(O)CC([NH])=O + [H],477

CCC(O)CC1CC1

bond,radicals formed,bond dissociation enthalpy (kJ/mol)
C-C,[CH3] + [CH2]C(O)CC1CC1,380
C-C,[CH2]C + O[CH]CC1CC1,360
C-O,CC[CH]CC1CC1 + [OH],405
C-C,CC[CH]O + [CH2]C1CC1,354
C-C,[CH2]C(O)CC + [CH]1CC1,417
C-H,[CH2]CC(O)CC1CC1 + [H],424
C-H,C[CH]C(O)CC1CC1 + [H],419
C-H,CC[C](O)CC1CC1 + [H],393
O-H,CCC([O])CC1CC1 + [H],445
C-H,CCC(O)[CH]C1CC1 + [H],411
C-H,CCC(O)C[C]1CC1 + [H],444
C-H,CCC(O)CC1[CH]C1 + [H],455

CCC(O)CCO

bond,radicals formed,bond dissociation enthalpy (kJ/mol)
C-C,[CH3] + [CH2]C(O)CCO,377
C-C,[CH2]C + O[CH]CCO,353
C-O,CC[CH]CCO + [OH],406
C-C,CC[CH]O + [CH2]CO,370
C-C,[CH2]C(O)CC + [CH2]O,370
C-O,[CH2]CC(O)CC + [OH],397
C-H,[CH2]CC(O)CCO + [H],420
C-H,C[CH]C(O)CCO + [H],414
C-H,CC[C](O)CCO + [H],387
O-H,CCC([O])CCO + [H],442
C-H,CCC(O)[CH]CO + [H],422
C-H,CCC(O)C[CH]O + [H],391
O-H,CCC(O)CC[O] + [H],440

CCC(O)CN=[N+]=[N-]

bond,radicals formed,bond dissociation enthalpy (kJ/mol)
C-C,[CH3] + [CH2]C(O)CN=[N+]=[N-],380
C-C,[CH2]C + [N-]=[N+]=NC[CH]O,364
C-O,CC[CH]CN=[N+]=[N-] + [OH],406
C-C,CC[CH]O + [CH2]N=[N+]=[N-],335
C-N,[CH2]C(O)CC + [N]=[N+]=[N-],310
C-H,[CH2]CC(O)CN=[N+]=[N-] + [H],426
C-H,C[CH]C(O)CN=[N+]=[N-] + [H],419
C-H,CC[C](O)CN=[N+]=[N-] + [H],397
O-H,CCC([O])CN=[N+]=[N-] + [H],449
C-H,CCC(O)[CH]N=[N+]=[N-] + [H],387

CCC(O)COC

bond,radicals formed,bond dissociation enthalpy (kJ/mol)
C-C,[CH3] + [CH2]C(O)COC,379
C-C,[CH2]C + COC[CH]O,362
C-O,CC[CH]COC + [OH],411
C-C,CC[CH]O + [CH2]OC,358
C-O,[CH2]C(O)CC + C[O],368
C-O,CCC(O)C[O] + [CH3],352
C-H,[CH2]CC(O)COC + [H],424
C-H,C[CH]C(O)COC + [H],420
C-H,CC[C](O)COC + [H],396
O-H,CCC([O])COC + [H],452
C-H,CCC(O)[CH]OC + [H],404
C-H,[CH2]OCC(O)CC + [H],404

CCC(O)COC(C)=O

bond,radicals formed,bond dissociation enthalpy (kJ/mol)
C-C,[CH3] + [CH2]C(O)COC(C)=O,380
C-C,[CH2]C + CC(=O)OC[CH]O,345
C-O,CC[CH]COC(C)=O + [OH],407
C-C,CC[CH]O + [CH2]OC(C)=O,367
C-O,[CH2]C(O)CC + CC([O])=O,378
C-O,CCC(O)C[O] + C[C]=O,416
C-C,CCC(O)CO[C]=O + [CH3],395
C-H,[CH2]CC(O)COC(C)=O + [H],425
C-H,C[CH]C(O)COC(C)=O + [H],419
C-H,CC[C](O)COC(C)=O + [H],382
O-H,CCC([O])COC(C)=O + [H],450
C-H,CCC(O)[CH]OC(C)=O + [H],416
C-H,[CH2]C(=O)OCC(O)CC + [H],412

CCC(O)CP(=O)(O)O

bond,radicals formed,bond dissociation enthalpy (kJ/mol)
C-C,[CH3] + [CH2]C(O)CP(=O)(O)O,380
C-C,[CH2]C + O=P(O)(O)C[CH]O,357
C-C,CC[CH]O + [CH2]P(=O)(O)O,378
C-P,[CH2]C(O)CC + O=[P](O)O,400
O-P,CCC(O)C[P](=O)O + [OH],510
C-H,[CH2]CC(O)CP(=O)(O)O + [H],424
C-H,C[CH]C(O)CP(=O)(O)O + [H],419
C-H,CC[C](O)CP(=O)(O)O + [H],389
O-H,CCC([O])CP(=O)(O)O + [H],452
C-H,CCC(O)[CH]P(=O)(O)O + [H],425
O-H,CCC(O)CP([O])(=O)O + [H],484

CCC(O)CS(C)(=O)=O

bond,radicals formed,bond dissociation enthalpy (kJ/mol)
C-C,[CH3] + [CH2]C(O)CS(C)(=O)=O,382
C-C,[CH2]C + CS(=O)(=O)C[CH]O,351
C-O,CC[CH]CS(C)(=O)=O + [OH],401
C-C,CC[CH]O + [CH2]S(C)(=O)=O,385
C-S,[CH2]C(O)CC + C[S](=O)=O,312
C-S,CCC(O)C[S](=O)=O + [CH3],302
C-H,[CH2]CC(O)CS(C)(=O)=O + [H],424
C-H,C[CH]C(O)CS(C)(=O)=O + [H],420
C-H,CC[C](O)CS(C)(=O)=O + [H],385
O-H,CCC([O])CS(C)(=O)=O + [H],453
C-H,CCC(O)[CH]S(C)(=O)=O + [H],428
C-H,[CH2]S(=O)(=O)CC(O)CC + [H],437